Geometry of CN[C@@]12CCC[C@H]([C@@H](O)c3ccc(/C=N\O)cc3)[C@@H]1NCC2, C17H25N3O2 (computed, gas phase, Å, at the energy minimum)

47
C17H25N3O2
C 3.891 -1.456 1.835
N 2.508 -1.011 1.728
C 2.322 0.423 1.539
C 2.890 0.862 0.185
C 2.105 0.307 -0.997
C 0.640 0.730 -0.924
C 0.020 0.255 0.387
C -1.473 0.600 0.533
O -1.704 1.995 0.539
C -2.287 -0.024 -0.570
C -2.442 -1.409 -0.616
C -3.147 -2.028 -1.637
C -3.728 -1.256 -2.654
C -4.497 -1.770 -3.790
N -4.823 -2.951 -4.166
O -4.347 -3.956 -3.316
C -3.576 0.134 -2.596
C -2.867 0.747 -1.572
C 0.815 0.741 1.593
N 0.739 2.188 1.833
C 1.803 2.447 2.824
C 2.869 1.335 2.663
H 4.371 -1.433 0.858
H 3.899 -2.489 2.176
H 4.497 -0.860 2.527
H 2.012 -1.282 2.568
H 2.879 1.955 0.144
H 3.942 0.579 0.128
H 2.165 -0.784 -0.988
H 2.552 0.651 -1.931
H 0.555 1.816 -1.016
H 0.081 0.309 -1.761
H 0.096 -0.836 0.405
H -1.812 0.166 1.485
H -1.119 2.359 1.221
H -2.006 -2.021 0.165
H -3.253 -3.099 -1.645
H -4.881 -1.020 -4.472
H -4.681 -4.747 -3.743
H -4.024 0.744 -3.371
H -2.765 1.821 -1.538
H 0.408 0.257 2.493
H 0.992 2.656 0.970
H 1.361 2.409 3.819
H 2.203 3.448 2.680
H 3.851 1.739 2.418
H 2.970 0.763 3.587

Rotational constants (GHz): 0.624, 0.127, 0.115